# Computed conformers (gas phase, atoms numbered as in the SMILES, hydrogens last, ±0.1 kcal/mol)

## NC(CC1CC1)CC1CC1

| conformer | shape | ΔE (kcal/mol) |
| --- | --- | --- |
| 1 | H11-N1-C2-C3 178°; N1-C2-C3-C4 -64°; C2-C3-C4-C5 89°; N1-C2-C7-C8 64°; C2-C7-C8-C9 -89° | 0.00 |
| 2 | H11-N1-C2-C3 55°; N1-C2-C3-C4 -63°; C2-C3-C4-C5 91°; N1-C2-C7-C8 60°; C2-C7-C8-C9 148° | 0.30 |
| 3 | H11-N1-C2-C3 177°; N1-C2-C3-C4 -61°; C2-C3-C4-C5 -147°; N1-C2-C7-C8 60°; C2-C7-C8-C9 146° | 0.74 |
| 4 | H11-N1-C2-C3 57°; N1-C2-C3-C4 -64°; C2-C3-C4-C5 89°; N1-C2-C7-C8 175°; C2-C7-C8-C9 165° | 0.84 |
| 5 | H11-N1-C2-C3 173°; N1-C2-C3-C4 -175°; C2-C3-C4-C5 149°; N1-C2-C7-C8 62°; C2-C7-C8-C9 79° | 1.08 |

## NN[C@]12[C@H](CN[C@H]1CF)C[C@H]2C(=O)O

| conformer | shape | ΔE (kcal/mol) |
| --- | --- | --- |
| 1 | H15-N1-N2-C3 100°; N1-N2-C3-C4 -170°; N6-C7-C8-F9 -60°; C10-C11-C12-O13 47°; C11-C12-O14-H28 -180° | 0.00 |
| 2 | H15-N1-N2-C3 86°; N1-N2-C3-C4 57°; N6-C7-C8-F9 -67°; C10-C11-C12-O13 27°; C11-C12-O14-H28 -176° | 1.35 |
| 3 | H15-N1-N2-C3 93°; N1-N2-C3-C4 -173°; N6-C7-C8-F9 65°; C10-C11-C12-O13 21°; C11-C12-O14-H28 -4° | 2.39 |
| 4 | H15-N1-N2-C3 95°; N1-N2-C3-C4 -171°; N6-C7-C8-F9 57°; C10-C11-C12-O13 56°; C11-C12-O14-H28 179° | 2.76 |
| 5 | H15-N1-N2-C3 -158°; N1-N2-C3-C4 179°; N6-C7-C8-F9 53°; C10-C11-C12-O13 171°; C11-C12-O14-H28 -180°; hydrogen bond N1-H···O13 2.18 Å | 3.48 |

## NN[C@]12[C@H](CN[C@H]1CF)C[C@@H]2C(=O)O

| conformer | shape | ΔE (kcal/mol) |
| --- | --- | --- |
| 1 | H15-N1-N2-C3 -85°; N1-N2-C3-C4 -160°; N6-C7-C8-F9 -168°; C10-C11-C12-O13 6°; C11-C12-O14-H28 6° | 0.00 |
| 2 | H15-N1-N2-C3 -149°; N1-N2-C3-C4 -52°; N6-C7-C8-F9 53°; C10-C11-C12-O13 -160°; C11-C12-O14-H28 179° | 0.53 |
| 3 | H15-N1-N2-C3 -83°; N1-N2-C3-C4 -167°; N6-C7-C8-F9 -149°; C10-C11-C12-O13 -37°; C11-C12-O14-H28 -179°; hydrogen bond N6-H···O13 2.19 Å | 0.70 |
| 4 | H15-N1-N2-C3 162°; N1-N2-C3-C4 176°; N6-C7-C8-F9 56°; C10-C11-C12-O13 -160°; C11-C12-O14-H28 179°; hydrogen bond N1-H···O13 2.21 Å | 1.04 |
| 5 | H15-N1-N2-C3 26°; N1-N2-C3-C4 -165°; N6-C7-C8-F9 62°; C10-C11-C12-O13 12°; C11-C12-O14-H28 -176° | 2.89 |

## NN[C@]12[C@H](CN[C@@H]1CF)C[C@@H]2C(=O)O

| conformer | shape | ΔE (kcal/mol) |
| --- | --- | --- |
| 1 | H15-N1-N2-C3 146°; N1-N2-C3-C4 -164°; N6-C7-C8-F9 -59°; C10-C11-C12-O13 12°; C11-C12-O14-H28 3° | 0.00 |
| 2 | H15-N1-N2-C3 -92°; N1-N2-C3-C4 -165°; N6-C7-C8-F9 173°; C10-C11-C12-O13 11°; C11-C12-O14-H28 2° | 1.36 |
| 3 | H15-N1-N2-C3 -93°; N1-N2-C3-C4 -162°; N6-C7-C8-F9 57°; C10-C11-C12-O13 10°; C11-C12-O14-H28 -179° | 2.09 |
| 4 | H15-N1-N2-C3 -144°; N1-N2-C3-C4 60°; N6-C7-C8-F9 176°; C10-C11-C12-O13 -15°; C11-C12-O14-H28 177° | 2.24 |
| 5 | H15-N1-N2-C3 -148°; N1-N2-C3-C4 56°; N6-C7-C8-F9 -57°; C10-C11-C12-O13 -134°; C11-C12-O14-H28 178° | 2.93 |